Calculated bond lengths and angles (gas phase, atoms numbered as in the SMILES, hydrogens last):

N[C@@H]1C[C@@H](/N=N/[C@@]2(CO)CCCNC2)CCCO1

| bond | length (Å) |
| --- | --- |
| N1-C2 | 1.451 |
| C2-C3 | 1.526 |
| C3-C4 | 1.530 |
| C4-N5 | 1.473 |
| N5=N6 | 1.239 |
| N6-C7 | 1.491 |
| C7-C8 | 1.528 |
| C8-O9 | 1.411 |
| C7-C10 | 1.529 |
| C10-C11 | 1.526 |
| C11-C12 | 1.526 |
| C12-N13 | 1.459 |
| N13-C14 | 1.453 |
| C4-C15 | 1.529 |
| C15-C16 | 1.525 |
| C16-C17 | 1.522 |
| C17-O18 | 1.421 |
| O18-C2 | 1.410 |
| C14-C7 | 1.533 |
| N1-H19 | 1.011 |
| N1-H20 | 1.011 |
| C2-H21 | 1.094 |
| C3-H22 | 1.091 |
| C3-H23 | 1.093 |
| C4-H24 | 1.092 |
| C8-H25 | 1.097 |
| C8-H26 | 1.091 |
| O9-H27 | 0.965 |
| C10-H28 | 1.094 |
| C10-H29 | 1.089 |
| C11-H30 | 1.091 |
| C11-H31 | 1.093 |
| C12-H32 | 1.090 |
| C12-H33 | 1.094 |
| N13-H34 | 1.013 |
| C14-H35 | 1.093 |
| C14-H36 | 1.091 |
| C15-H37 | 1.092 |
| C15-H38 | 1.090 |
| C16-H39 | 1.092 |
| C16-H40 | 1.093 |
| C17-H41 | 1.093 |
| C17-H42 | 1.088 |

| angle | value (degrees) |
| --- | --- |
| N1-C2-C3 | 111.1 |
| N1-C2-O18 | 110.7 |
| C3-C2-O18 | 113.2 |
| C2-C3-C4 | 117.6 |
| C3-C4-N5 | 105.0 |
| C3-C4-C15 | 116.1 |
| N5-C4-C15 | 108.1 |
| C4-N5-N6 | 113.5 |
| N5-N6-C7 | 113.3 |
| N6-C7-C8 | 110.6 |
| N6-C7-C10 | 109.4 |
| N6-C7-C14 | 105.3 |
| C8-C7-C10 | 112.1 |
| C8-C7-C14 | 109.5 |

C[C@@H]1Cc2cccc(Nc3cnc4c(n3)CCN4)c2CS1

| bond | length (Å) |
| --- | --- |
| C1-C2 | 1.520 |
| C2-C3 | 1.529 |
| C3-C4 | 1.500 |
| C4:C5 | 1.391 |
| C5:C6 | 1.390 |
| C6:C7 | 1.388 |
| C7:C8 | 1.395 |
| C8-N9 | 1.414 |
| N9-C10 | 1.394 |
| C10:C11 | 1.393 |
| C11:N12 | 1.348 |
| N12:C13 | 1.315 |
| C13:C14 | 1.403 |
| C14:N15 | 1.313 |
| C14-C16 | 1.501 |
| C16-C17 | 1.541 |
| C17-N18 | 1.473 |
| C8:C19 | 1.399 |
| C19-C20 | 1.496 |
| C20-S21 | 1.822 |
| S21-C2 | 1.830 |
| C19:C4 | 1.399 |
| N15:C10 | 1.350 |
| N18-C13 | 1.389 |
| C1-H22 | 1.091 |
| C1-H23 | 1.089 |
| C1-H24 | 1.089 |
| C2-H25 | 1.091 |
| C3-H26 | 1.095 |
| C3-H27 | 1.092 |
| C5-H28 | 1.082 |
| C6-H29 | 1.081 |
| C7-H30 | 1.082 |
| N9-H31 | 1.008 |
| C11-H32 | 1.080 |
| C16-H33 | 1.092 |
| C16-H34 | 1.087 |
| C17-H35 | 1.094 |
| C17-H36 | 1.086 |
| N18-H37 | 1.008 |
| C20-H38 | 1.088 |
| C20-H39 | 1.091 |

| angle | value (degrees) |
| --- | --- |
| C1-C2-C3 | 111.7 |
| C1-C2-S21 | 109.5 |
| C3-C2-S21 | 111.2 |
| C2-C3-C4 | 111.6 |
| C3-C4-C5 | 122.3 |
| C3-C4-C19 | 117.4 |
| C5-C4-C19 | 120.2 |
| C4-C5-C6 | 120.1 |
| C5-C6-C7 | 120.0 |
| C6-C7-C8 | 120.4 |
| C7-C8-N9 | 120.0 |
| C7-C8-C19 | 119.7 |
| N9-C8-C19 | 120.3 |
| C8-N9-C10 | 122.3 |

CC(C)C[C@@H](N)CCc1ccccc1

| bond | length (Å) |
| --- | --- |
| C1-C2 | 1.525 |
| C2-C3 | 1.524 |
| C2-C4 | 1.529 |
| C4-C5 | 1.523 |
| C5-N6 | 1.466 |
| C5-C7 | 1.524 |
| C7-C8 | 1.532 |
| C8-C9 | 1.506 |
| C9:C10 | 1.396 |
| C10:C11 | 1.389 |
| C11:C12 | 1.392 |
| C12:C13 | 1.389 |
| C13:C14 | 1.392 |
| C14:C9 | 1.394 |
| C1-H15 | 1.090 |
| C1-H16 | 1.090 |
| C1-H17 | 1.092 |
| C2-H18 | 1.094 |
| C3-H19 | 1.090 |
| C3-H20 | 1.090 |
| C3-H21 | 1.092 |
| C4-H22 | 1.094 |
| C4-H23 | 1.094 |
| C5-H24 | 1.097 |
| N6-H25 | 1.012 |
| N6-H26 | 1.013 |
| C7-H27 | 1.094 |
| C7-H28 | 1.092 |
| C8-H29 | 1.092 |
| C8-H30 | 1.090 |
| C10-H31 | 1.083 |
| C11-H32 | 1.081 |
| C12-H33 | 1.081 |
| C13-H34 | 1.081 |
| C14-H35 | 1.083 |

| angle | value (degrees) |
| --- | --- |
| C1-C2-C3 | 110.3 |
| C1-C2-C4 | 112.0 |
| C3-C2-C4 | 109.6 |
| C2-C4-C5 | 115.6 |
| C4-C5-N6 | 109.2 |
| C4-C5-C7 | 111.7 |
| N6-C5-C7 | 107.6 |
| C5-C7-C8 | 114.7 |
| C7-C8-C9 | 112.8 |
| C8-C9-C10 | 120.3 |
| C8-C9-C14 | 121.3 |
| C10-C9-C14 | 118.3 |
| C9-C10-C11 | 121.0 |
| C10-C11-C12 | 120.1 |

CC[C@@H]1COC[C@@H]1[C@@H](N)CO[C@@H]1SCC[C@H]2c3ncncc3[C@@H]12

| bond | length (Å) |
| --- | --- |
| C1-C2 | 1.524 |
| C2-C3 | 1.521 |
| C3-C4 | 1.535 |
| C4-O5 | 1.432 |
| O5-C6 | 1.422 |
| C6-C7 | 1.526 |
| C7-C8 | 1.529 |
| C8-N9 | 1.459 |
| C8-C10 | 1.521 |
| C10-O11 | 1.420 |
| O11-C12 | 1.408 |
| C12-S13 | 1.819 |
| S13-C14 | 1.824 |
| C14-C15 | 1.522 |
| C15-C16 | 1.520 |
| C16-C17 | 1.517 |
| C17:N18 | 1.321 |
| N18:C19 | 1.347 |
| C19:N20 | 1.335 |
| N20:C21 | 1.345 |
| C21:C22 | 1.378 |
| C22-C23 | 1.518 |
| C7-C3 | 1.541 |
| C23-C12 | 1.514 |
| C23-C16 | 1.586 |
| C22:C17 | 1.384 |
| C1-H24 | 1.091 |
| C1-H25 | 1.090 |
| C1-H26 | 1.089 |
| C2-H27 | 1.093 |
| C2-H28 | 1.091 |
| C3-H29 | 1.095 |
| C4-H30 | 1.090 |
| C4-H31 | 1.091 |
| C6-H32 | 1.089 |
| C6-H33 | 1.096 |
| C7-H34 | 1.092 |
| C8-H35 | 1.094 |
| N9-H36 | 1.013 |
| N9-H37 | 1.011 |
| C10-H38 | 1.094 |
| C10-H39 | 1.098 |
| C12-H40 | 1.097 |
| C14-H41 | 1.090 |
| C14-H42 | 1.088 |
| C15-H43 | 1.092 |
| C15-H44 | 1.090 |
| C16-H45 | 1.089 |
| C19-H46 | 1.082 |
| C21-H47 | 1.082 |
| C23-H48 | 1.090 |

| angle | value (degrees) |
| --- | --- |
| C1-C2-C3 | 111.9 |
| C2-C3-C4 | 113.7 |
| C2-C3-C7 | 116.6 |
| C4-C3-C7 | 103.1 |
| C3-C4-O5 | 107.2 |
| C4-O5-C6 | 108.6 |
| O5-C6-C7 | 105.7 |
| C6-C7-C8 | 114.1 |
| C6-C7-C3 | 100.0 |
| C8-C7-C3 | 114.8 |
| C7-C8-N9 | 111.9 |
| C7-C8-C10 | 110.3 |
| N9-C8-C10 | 113.3 |
| C8-C10-O11 | 107.5 |

C[C@@H]1C[C@@H](C(N)=O)CCC1=O

| bond | length (Å) |
| --- | --- |
| C1-C2 | 1.531 |
| C2-C3 | 1.533 |
| C3-C4 | 1.531 |
| C4-C5 | 1.517 |
| C5-N6 | 1.359 |
| C5=O7 | 1.216 |
| C4-C8 | 1.528 |
| C8-C9 | 1.529 |
| C9-C10 | 1.513 |
| C10=O11 | 1.212 |
| C10-C2 | 1.518 |
| C1-H12 | 1.089 |
| C1-H13 | 1.090 |
| C1-H14 | 1.090 |
| C2-H15 | 1.090 |
| C3-H16 | 1.091 |
| C3-H17 | 1.093 |
| C4-H18 | 1.094 |
| N6-H19 | 1.001 |
| N6-H20 | 1.004 |
| C8-H21 | 1.091 |
| C8-H22 | 1.091 |
| C9-H23 | 1.095 |
| C9-H24 | 1.088 |

| angle | value (degrees) |
| --- | --- |
| C1-C2-C3 | 112.4 |
| C1-C2-C10 | 109.3 |
| C3-C2-C10 | 111.1 |
| C2-C3-C4 | 112.9 |
| C3-C4-C5 | 108.9 |
| C3-C4-C8 | 109.8 |
| C5-C4-C8 | 109.6 |
| C4-C5-N6 | 115.8 |
| C4-C5-O7 | 122.0 |
| N6-C5-O7 | 122.2 |
| C4-C8-C9 | 111.1 |
| C8-C9-C10 | 111.7 |
| C9-C10-O11 | 122.0 |
| C9-C10-C2 | 116.2 |

O=C(NS)NOc1ccccc1

| bond | length (Å) |
| --- | --- |
| O1=C2 | 1.206 |
| C2-N3 | 1.368 |
| N3-S4 | 1.682 |
| C2-N5 | 1.407 |
| N5-O6 | 1.408 |
| O6-C7 | 1.389 |
| C7:C8 | 1.386 |
| C8:C9 | 1.394 |
| C9:C10 | 1.388 |
| C10:C11 | 1.392 |
| C11:C12 | 1.387 |
| C12:C7 | 1.390 |
| N3-H13 | 1.005 |
| S4-H14 | 1.343 |
| N5-H15 | 1.011 |
| C8-H16 | 1.078 |
| C9-H17 | 1.081 |
| C10-H18 | 1.080 |
| C11-H19 | 1.081 |
| C12-H20 | 1.081 |

| angle | value (degrees) |
| --- | --- |
| O1-C2-N3 | 126.0 |
| O1-C2-N5 | 119.9 |
| N3-C2-N5 | 114.0 |
| C2-N3-S4 | 122.1 |
| C2-N5-O6 | 114.6 |
| N5-O6-C7 | 113.0 |
| O6-C7-C8 | 124.1 |
| O6-C7-C12 | 114.3 |
| C8-C7-C12 | 121.6 |
| C7-C8-C9 | 118.4 |
| C8-C9-C10 | 121.0 |
| C9-C10-C11 | 119.5 |
| C10-C11-C12 | 120.4 |
| C11-C12-C7 | 119.1 |